## Conformers, computed (gas phase, atoms numbered as in the SMILES, hydrogens last, machine-learned potential, ±0.4 kJ/mol)

### N[C@@H]1C[C@@H]1/C=C\Cc1ccccc1

conformer: shape, energy above the lowest (kJ/mol)
- 1: H14-N1-C2-C3 -86°; C3-C4-C5-C6 147°; C5-C6-C7-C8 110°; C6-C7-C8-C9 128°, 0.0
- 2: H14-N1-C2-C3 -89°; C3-C4-C5-C6 159°; C5-C6-C7-C8 100°; C6-C7-C8-C9 105°, 0.9
- 3: H14-N1-C2-C3 -92°; C3-C4-C5-C6 167°; C5-C6-C7-C8 97°; C6-C7-C8-C9 -78°, 1.3
- 4: H14-N1-C2-C3 156°; C3-C4-C5-C6 135°; C5-C6-C7-C8 -64°; C6-C7-C8-C9 -30°, 3.5
- 5: H14-N1-C2-C3 138°; C3-C4-C5-C6 -170°; C5-C6-C7-C8 94°; C6-C7-C8-C9 81°, 6.6

### N[C@@H]1C[C@H]1/C=C\Cc1ccccc1

- 1: H14-N1-C2-C3 156°; C3-C4-C5-C6 -144°; C5-C6-C7-C8 105°; C6-C7-C8-C9 123°, 0.0
- 2: H14-N1-C2-C3 155°; C3-C4-C5-C6 -148°; C5-C6-C7-C8 -101°; C6-C7-C8-C9 46°, 0.2
- 3: H14-N1-C2-C3 23°; C3-C4-C5-C6 -173°; C5-C6-C7-C8 -55°; C6-C7-C8-C9 143°, 5.0
- 4: H14-N1-C2-C3 -85°; C3-C4-C5-C6 -54°; C5-C6-C7-C8 -121°; C6-C7-C8-C9 68°, 7.5
- 5: H14-N1-C2-C3 -84°; C3-C4-C5-C6 -60°; C5-C6-C7-C8 -114°; C6-C7-C8-C9 71°, 7.6

### N/C=C/[C@@H]1C[C@H]1C1CC1

- 1: H10-N1-C2-C3 147°; C2-C3-C4-C5 -25°; C5-C6-C7-C8 -56°, 0.0
- 2: H10-N1-C2-C3 -146°; C2-C3-C4-C5 -30°; C5-C6-C7-C8 55°, 0.8
- 3: H10-N1-C2-C3 18°; C2-C3-C4-C5 105°; C5-C6-C7-C8 57°, 1.0
- 4: H10-N1-C2-C3 18°; C2-C3-C4-C5 103°; C5-C6-C7-C8 -56°, 1.1
- 5: H10-N1-C2-C3 146°; C2-C3-C4-C5 103°; C5-C6-C7-C8 -178°, 2.6

### N/C=C\[C@@H]1C[C@@H]1C1CC1

- 1: H10-N1-C2-C3 -24°; C2-C3-C4-C5 143°; C5-C6-C7-C8 106°, 0.0
- 2: H10-N1-C2-C3 20°; C2-C3-C4-C5 -63°; C5-C6-C7-C8 -177°, 1.5
- 3: H10-N1-C2-C3 151°; C2-C3-C4-C5 -69°; C5-C6-C7-C8 -11°, 2.2
- 4: H10-N1-C2-C3 148°; C2-C3-C4-C5 149°; C5-C6-C7-C8 178°, 3.9
- 5: H10-N1-C2-C3 150°; C2-C3-C4-C5 168°; C5-C6-C7-C8 -51°, 9.5

### N/C=C\[C@@H]1C[C@H]1C1CC1

- 1: H10-N1-C2-C3 -20°; C2-C3-C4-C5 138°; C5-C6-C7-C8 -108°, 0.0
- 2: H10-N1-C2-C3 -150°; C2-C3-C4-C5 135°; C5-C6-C7-C8 19°, 0.9
- 3: H10-N1-C2-C3 151°; C2-C3-C4-C5 -63°; C5-C6-C7-C8 16°, 1.0
- 4: H10-N1-C2-C3 151°; C2-C3-C4-C5 -64°; C5-C6-C7-C8 127°, 1.1
- 5: H10-N1-C2-C3 19°; C2-C3-C4-C5 -62°; C5-C6-C7-C8 -110°, 2.7

### N/C=C/[C@@H]1C[C@@H]1CF

- 1: H9-N1-C2-C3 18°; C2-C3-C4-C5 -30°; C5-C6-C7-F8 -152°, 0.0
- 2: H9-N1-C2-C3 149°; C2-C3-C4-C5 123°; C5-C6-C7-F8 -157°, 2.7
- 3: H9-N1-C2-C3 -148°; C2-C3-C4-C5 -31°; C5-C6-C7-F8 76°, 3.1
- 4: H9-N1-C2-C3 -17°; C2-C3-C4-C5 -150°; C5-C6-C7-F8 -15°, 7.1
- 5: H9-N1-C2-C3 147°; C2-C3-C4-C5 125°; C5-C6-C7-F8 81°, 8.5